Conformers (computed, isolated molecules, atoms numbered as in the SMILES, hydrogens last, machine-learned potential, ±0.4 kJ/mol)

**NC(O)(O)[C@@]1([C@H](O)S(N)(=O)=O)CC[C@@H](S)CN1**

conformer: shape, ΔE (kJ/mol)
- 1: H18-N1-C2-O3 -163°; N1-C2-O3-H20 -58°; N1-C2-O4-H21 12°; N1-C2-C5-C6 179°; C2-C5-C6-O7 59°; hydrogen bond O7-H···O3 1.86 Å; hydrogen bond N9-H···O4 2.02 Å; hydrogen bond N17-H···O11 1.97 Å, 0.00
- 2: H18-N1-C2-O3 -136°; N1-C2-O3-H20 -180°; N1-C2-O4-H21 173°; N1-C2-C5-C6 -42°; C2-C5-C6-O7 70°; hydrogen bond N1-H···O11 2.27 Å; hydrogen bond O7-H···N1 1.91 Å; hydrogen bond N17-H···O10 2.10 Å, 0.05
- 3: H18-N1-C2-O3 -109°; N1-C2-O3-H20 41°; N1-C2-O4-H21 -161°; N1-C2-C5-C6 71°; C2-C5-C6-O7 66°; C2 on C5 axial; C6 on C5 equatorial; S15 on C14 equatorial; hydrogen bond N1-H···O11 2.07 Å; hydrogen bond O7-H···O3 1.84 Å; hydrogen bond N9-H···N1 2.20 Å; hydrogen bond N17-H···O11 2.07 Å, 0.80
- 4: H18-N1-C2-O3 -41°; N1-C2-O3-H20 155°; N1-C2-O4-H21 33°; N1-C2-C5-C6 168°; C2-C5-C6-O7 -177°; hydrogen bond N1-H···N17 2.21 Å; hydrogen bond O7-H···O10 2.20 Å; hydrogen bond N9-H···O4 2.16 Å, 10.54
- 5: H18-N1-C2-O3 78°; N1-C2-O3-H20 -15°; N1-C2-O4-H21 178°; N1-C2-C5-C6 -72°; C2-C5-C6-O7 -78°; hydrogen bond O7-H···O3 1.82 Å, 12.73

**CO/C=N/C(=O)Cc1ccc(N)cc1**

- 1: C1-O2-C3-N4 2°; C3-N4-C5-O6 41°; N4-C5-C7-C8 71°; C5-C7-C8-C9 77°; C10-C11-N12-H23 156°, 0.00
- 2: C1-O2-C3-N4 2°; C3-N4-C5-O6 42°; N4-C5-C7-C8 68°; C5-C7-C8-C9 -96°; C10-C11-N12-H23 -26°, 0.03
- 3: C1-O2-C3-N4 1°; C3-N4-C5-O6 38°; N4-C5-C7-C8 63°; C5-C7-C8-C9 84°; C10-C11-N12-H23 27°, 0.20
- 4: C1-O2-C3-N4 -1°; C3-N4-C5-O6 -39°; N4-C5-C7-C8 -64°; C5-C7-C8-C9 99°; C10-C11-N12-H23 -156°, 0.21
- 5: C1-O2-C3-N4 -2°; C3-N4-C5-O6 -27°; N4-C5-C7-C8 77°; C5-C7-C8-C9 74°; C10-C11-N12-H23 27°, 2.66

**CO/C=N\C(=O)Cc1ccc(N)cc1**

- 1: C1-O2-C3-N4 0°; C3-N4-C5-O6 65°; N4-C5-C7-C8 80°; C5-C7-C8-C9 90°; C10-C11-N12-H23 157°, 0.00
- 2: C1-O2-C3-N4 164°; C3-N4-C5-O6 90°; N4-C5-C7-C8 61°; C5-C7-C8-C9 82°; C10-C11-N12-H23 155°, 3.20

**CN(C)COC(=O)OCN(C)C**

- 1: C1-N2-C4-O5 -65°; N2-C4-O5-C6 178°; C4-O5-C6-O7 0°; O5-C6-O8-C9 180°; C6-O8-C9-N10 177°, 0.00
- 2: C1-N2-C4-O5 -65°; N2-C4-O5-C6 -180°; C4-O5-C6-O7 180°; O5-C6-O8-C9 -180°; C6-O8-C9-N10 180°, 11.12
- 3: C1-N2-C4-O5 -69°; N2-C4-O5-C6 99°; C4-O5-C6-O7 -174°; O5-C6-O8-C9 178°; C6-O8-C9-N10 -179°, 12.13
- 4: C1-N2-C4-O5 -62°; N2-C4-O5-C6 -101°; C4-O5-C6-O7 -4°; O5-C6-O8-C9 -179°; C6-O8-C9-N10 -180°, 12.23
- 5: C1-N2-C4-O5 68°; N2-C4-O5-C6 179°; C4-O5-C6-O7 -3°; O5-C6-O8-C9 180°; C6-O8-C9-N10 179°, 13.82

**Cc1cc(F)cc(OC(=O)[C@@H]2CCC[C@H]3CS[C@@H]32)c1**

- 1: C6-C7-O8-C9 92°; C7-O8-C9-O10 6°; O8-C9-C11-C12 -154°; C9 on C11 axial; C16 on C15 equatorial; S17 on C18 equatorial, 0.00
- 2: C6-C7-O8-C9 82°; C7-O8-C9-O10 7°; O8-C9-C11-C12 -151°; C9 on C11 axial; C16 on C15 equatorial; S17 on C18 equatorial, 0.03
- 3: C6-C7-O8-C9 91°; C7-O8-C9-O10 6°; O8-C9-C11-C12 -154°; C9 on C11 axial; C16 on C15 equatorial; S17 on C18 equatorial, 0.04
- 4: C6-C7-O8-C9 103°; C7-O8-C9-O10 6°; O8-C9-C11-C12 -156°; C9 on C11 axial; C16 on C15 equatorial; S17 on C18 equatorial, 0.18
- 5: C6-C7-O8-C9 70°; C7-O8-C9-O10 5°; O8-C9-C11-C12 -156°, 12.39

**Cc1cc(F)cc(OC(=O)[C@@H]2CCC[C@H]3CS[C@H]32)c1**

- 1: C6-C7-O8-C9 -112°; C7-O8-C9-O10 0°; O8-C9-C11-C12 -74°; C9 on C11 equatorial; C16 on C15 axial; S17 on C18 axial, 0.00
- 2: C6-C7-O8-C9 -108°; C7-O8-C9-O10 0°; O8-C9-C11-C12 -71°, 0.53
- 3: C6-C7-O8-C9 -76°; C7-O8-C9-O10 -1°; O8-C9-C11-C12 -73°, 0.60
- 4: C6-C7-O8-C9 105°; C7-O8-C9-O10 -1°; O8-C9-C11-C12 -73°, 0.68
- 5: C6-C7-O8-C9 58°; C7-O8-C9-O10 -4°; O8-C9-C11-C12 149°; C9 on C11 equatorial; C16 on C15 axial; S17 on C18 axial, 4.05